## Enthalpies of homolysis of OCC1CCC(Br)CC1 (calculated, gas phase, 298.15 K, machine-learned potential, ±0.02 eV)

{"bond": "O-H", "radicals_formed": "[O]CC1CCC(Br)CC1 + [H]", "enthalpy_of_homolysis_ev": 4.536}
{"bond": "C-H", "radicals_formed": "OCC1[CH]CC(Br)CC1 + [H]", "enthalpy_of_homolysis_ev": 4.311}
{"bond": "C-H", "radicals_formed": "OC[C]1CCC(Br)CC1 + [H]", "enthalpy_of_homolysis_ev": 4.243}
{"bond": "C-H", "radicals_formed": "OCC1CC[C](Br)CC1 + [H]", "enthalpy_of_homolysis_ev": 4.233}
{"bond": "C-H", "radicals_formed": "OCC1C[CH]C(Br)CC1 + [H]", "enthalpy_of_homolysis_ev": 4.184}
{"bond": "C-H", "radicals_formed": "O[CH]C1CCC(Br)CC1 + [H]", "enthalpy_of_homolysis_ev": 4.127}
{"bond": "C-O", "radicals_formed": "[OH] + [CH2]C1CCC(Br)CC1", "enthalpy_of_homolysis_ev": 4.087}
{"bond": "C-C", "radicals_formed": "[CH2]O + BrC1CC[CH]CC1", "enthalpy_of_homolysis_ev": 3.735}
{"bond": "C-Br", "radicals_formed": "OCC1CC[CH]CC1 + [Br]", "enthalpy_of_homolysis_ev": 3.140}